Geometry, calculated (isolated molecules, Å, at the energy minimum):

COC(=O)[C@H]1[C@H](Cc2ccnnn2)CCC[C@H]1C, C13H19N3O2

37
COC(=O)[C@H]1[C@H](Cc2ccnnn2)CCC[C@H]1C
C 4.041 -0.190 -1.630
C -1.930 0.326 -0.276
N -2.622 -3.451 3.074
H -1.000 -2.066 -1.026
H 0.202 0.052 -2.037
C 1.880 -0.038 -0.755
H 1.028 2.264 -1.910
H 2.075 2.321 0.310
C -1.206 -2.359 1.057
H 4.529 0.010 -2.577
C -1.014 2.417 -1.297
H -1.040 3.508 -1.288
C -0.617 -2.424 2.312
C 0.462 0.401 -1.032
H -1.033 -3.105 4.319
H 0.510 2.257 1.104
H 4.469 0.422 -0.840
H 0.382 -2.052 2.489
H -1.745 2.223 0.727
C 0.421 1.948 -1.059
O 2.663 0.147 -1.830
C -0.505 -1.742 -0.110
N -2.445 -2.827 0.858
H 0.946 3.663 0.137
C -0.520 -0.206 -0.029
H -2.617 -0.088 0.463
H -0.196 0.082 0.976
H 0.524 -2.099 -0.118
C -1.384 -2.993 3.303
C -1.986 1.847 -0.271
H -2.271 -0.042 -1.250
N -3.128 -3.360 1.861
O 2.296 -0.465 0.295
H -3.000 2.181 -0.493
C 1.022 2.577 0.197
H -1.331 2.099 -2.294
H 4.137 -1.238 -1.360

Rotational constants (GHz): 0.664, 0.258, 0.210

COC(=O)[C@H]1[C@H](C)CO[C@H]2CCCC[C@]12O, C12H20O4

36
COC(=O)[C@H]1[C@H](C)CO[C@H]2CCCC[C@]12O
C -0.952 -1.470 -0.570
H 0.747 -3.426 -1.550
C -0.032 0.447 0.713
H 1.872 3.805 1.830
C 1.390 -0.757 -1.014
H 3.109 2.970 0.875
H -1.013 2.381 2.527
O -2.266 -1.094 -0.213
C -0.014 -0.262 -0.654
O 1.671 1.740 1.732
C 0.395 -2.689 -2.279
H -1.137 0.775 3.241
H 1.757 -1.402 -0.209
C -1.002 -2.216 -1.886
C 0.834 1.678 0.692
H -1.861 1.498 0.352
H -0.124 1.457 -1.533
H 2.065 0.101 -1.076
H 3.107 2.810 2.655
H 1.087 -0.841 -3.131
C -2.308 -0.464 1.048
O 0.784 2.536 -0.163
H -1.404 -1.543 -2.643
H -1.688 -3.057 -1.785
H -0.548 -2.135 0.211
H -3.355 -0.237 1.244
C -1.558 1.438 2.484
C -1.473 0.808 1.102
H 0.373 -0.235 1.465
H -1.955 -1.160 1.825
O -0.517 0.586 -1.671
C 2.493 2.915 1.768
C 1.378 -1.523 -2.332
H -2.595 1.643 2.750
H 2.383 -1.883 -2.559
H 0.357 -3.194 -3.245

Rotational constants (GHz): 0.814, 0.444, 0.329

COC(=O)[C@H]1[C@H](C)CO[C@@H]2CCCC[C@@]21O, C12H20O4

36
COC(=O)[C@H]1[C@H](C)CO[C@@H]2CCCC[C@@]21O
H -0.740 2.137 -0.946
O 1.285 1.073 -1.962
O 2.591 1.444 -0.176
O -0.024 1.715 1.547
H -2.062 2.058 0.204
H -1.441 -0.062 -1.912
C -2.138 -1.233 0.536
C -1.359 1.449 -0.370
H 1.938 -0.119 1.774
H 0.981 -2.114 2.777
C 1.640 0.902 -0.673
C -0.497 0.720 0.654
C 2.103 2.006 -2.678
H -2.754 -1.872 1.169
O -0.594 -0.914 2.439
H -3.525 -1.145 -1.113
H 3.041 -2.305 1.273
H 0.315 -0.740 -0.717
H -2.090 0.331 1.991
C -2.132 0.504 -1.282
H 0.100 -2.502 1.299
C -1.368 -0.270 1.432
H 1.720 2.012 -3.691
C -2.991 -0.453 -0.461
H 2.083 -2.444 -0.202
C 2.528 -1.734 0.499
C 0.702 -0.049 0.034
H 2.025 2.993 -2.230
H 3.274 -1.147 -0.032
H -2.759 1.087 -1.957
H -3.747 0.121 0.082
C 1.457 -0.838 1.107
H 3.142 1.689 -2.659
C 0.480 -1.678 1.914
H -1.458 -1.885 -0.014
H 0.272 1.267 2.345

Rotational constants (GHz): 0.708, 0.512, 0.379

COC(=O)[C@H]1[C@H](C)NC[C@]1(CC1CCCC1)S(N)(=O)=O, C13H24N2O4S

44
COC(=O)[C@H]1[C@H](C)NC[C@]1(CC1CCCC1)S(N)(=O)=O
H 1.604 2.074 2.626
H 3.179 -1.165 -0.752
O -1.801 0.036 -2.045
H 0.963 -1.502 0.158
H 0.567 1.702 3.892
C 3.821 0.765 -1.529
C -3.995 -1.006 0.737
C 2.584 1.492 -2.108
H 2.007 1.349 0.462
H 2.561 1.477 -3.196
H 0.483 1.405 -1.468
N 0.875 1.460 2.960
C -1.287 -0.795 -1.127
C 1.067 -0.578 0.729
H 4.546 1.481 -1.146
H 2.585 2.538 -1.800
C -0.737 -1.225 2.366
C 3.280 -0.135 -0.401
N -2.179 -1.346 2.372
C 1.378 0.785 -1.485
H -2.562 -0.515 2.809
H -0.574 -0.470 -3.640
H -2.101 -1.364 -3.549
H -4.629 -1.748 1.218
H -0.347 -0.931 3.338
O -1.586 1.524 2.749
O -0.742 -1.836 -1.407
H -2.302 -2.320 0.558
H 1.650 -0.824 1.621
H -4.229 -0.024 1.151
H -2.110 0.365 -4.007
C -0.342 -0.229 1.235
S -0.411 1.433 1.929
H -4.228 -0.988 -0.328
C 1.884 0.415 -0.092
C -1.567 -0.315 0.270
H -0.297 -2.189 2.100
H 4.331 0.175 -2.289
C -2.536 -1.332 0.962
O -0.194 2.390 0.889
H -2.062 0.653 0.195
H 3.926 -0.153 0.477
H 1.160 -0.135 -2.034
C -1.632 -0.395 -3.400

Rotational constants (GHz): 0.401, 0.302, 0.216